Computed electron affinities of radicals (gas phase, 298.15 K, ±2 kJ/mol)

{"radical": "N#CC(N)C(=O)NC[NH]", "anion": "N#CC(N)C(=O)NC[NH-]", "electron_affinity_kj_per_mol": 171.7}
{"radical": "N#C[C](N)C(=O)NCN", "anion": "N#C[C-](N)C(=O)NCN", "electron_affinity_kj_per_mol": 183.2}
{"radical": "N#CC([NH])C(=O)NCN", "anion": "N#CC([NH-])C(=O)NCN", "electron_affinity_kj_per_mol": 232.9}
{"radical": "N#CC(N)C(=O)[N]CN", "anion": "N#CC(N)C(=O)[N-]CN", "electron_affinity_kj_per_mol": 335.4}